## Calculated conformers (isolated molecules, atoms numbered as in the SMILES, hydrogens last, from a machine-learned potential, ±0.4 kJ/mol)

### CCC[C@@H](C)F

conformer,shape,energy above the lowest (kJ/mol)
1,C1-C2-C3-C4 -180°; C2-C3-C4-C5 180°,0.00
2,C1-C2-C3-C4 176°; C2-C3-C4-C5 65°,2.05
3,C1-C2-C3-C4 60°; C2-C3-C4-C5 61°,4.33
4,C1-C2-C3-C4 68°; C2-C3-C4-C5 170°,5.61
5,C1-C2-C3-C4 -64°; C2-C3-C4-C5 -50°,7.46

### OB(O)N[C@@H]1CCCC[C@H]1O[C@@]1(Cl)CCN[C@@H](C(F)F)C1

conformer,shape,energy above the lowest (kJ/mol)
1,H22-O1-B2-O3 -176°; O1-B2-O3-H23 5°; O1-B2-N4-C5 177°; B2-N4-C5-C6 64°; C9-C10-O11-C12 -79°; N4 on C5 equatorial; O11 on C10 equatorial; O11 on C12 equatorial; Cl13 on C12 axial; C18 on C17 equatorial,0.00
2,H22-O1-B2-O3 2°; O1-B2-O3-H23 10°; O1-B2-N4-C5 -4°; B2-N4-C5-C6 59°; C9-C10-O11-C12 -113°,17.85
3,H22-O1-B2-O3 6°; O1-B2-O3-H23 0°; O1-B2-N4-C5 1°; B2-N4-C5-C6 -119°; C9-C10-O11-C12 -137°,18.41
4,H22-O1-B2-O3 -1°; O1-B2-O3-H23 3°; O1-B2-N4-C5 178°; B2-N4-C5-C6 61°; C9-C10-O11-C12 -162°,29.84
5,H22-O1-B2-O3 2°; O1-B2-O3-H23 0°; O1-B2-N4-C5 -169°; B2-N4-C5-C6 -139°; C9-C10-O11-C12 -103°,50.30

### O=C(O)C(CCl)CCl

conformer,shape,energy above the lowest (kJ/mol)
1,O1-C2-O3-H9 -2°; O1-C2-C4-C5 129°; C2-C4-C5-Cl6 -60°; C2-C4-C7-Cl8 -172°,0.00
2,O1-C2-O3-H9 1°; O1-C2-C4-C5 -176°; C2-C4-C5-Cl6 -173°; C2-C4-C7-Cl8 -66°,3.67
3,O1-C2-O3-H9 -1°; O1-C2-C4-C5 51°; C2-C4-C5-Cl6 65°; C2-C4-C7-Cl8 -175°,5.55
4,O1-C2-O3-H9 1°; O1-C2-C4-C5 13°; C2-C4-C5-Cl6 74°; C2-C4-C7-Cl8 62°,7.48
5,O1-C2-O3-H9 0°; O1-C2-C4-C5 120°; C2-C4-C5-Cl6 -59°; C2-C4-C7-Cl8 59°,11.20

### C=C(C)[C@@H]1CC[C@@H](C(N)=O)C1=O

conformer,shape,energy above the lowest (kJ/mol)
1,C1-C2-C4-C5 -118°; C6-C7-C8-N9 169°; C7-C8-N9-H24 -173°; hydrogen bond N9-H···O12 2.07 Å,0.00
2,C1-C2-C4-C5 12°; C6-C7-C8-N9 172°; C7-C8-N9-H24 -172°; hydrogen bond N9-H···O12 2.09 Å,0.61
3,C1-C2-C4-C5 8°; C6-C7-C8-N9 176°; C7-C8-N9-H24 -20°; hydrogen bond N9-H···O12 2.19 Å,1.21
4,C1-C2-C4-C5 106°; C6-C7-C8-N9 174°; C7-C8-N9-H24 -20°; hydrogen bond N9-H···O12 2.17 Å,4.62
5,C1-C2-C4-C5 107°; C6-C7-C8-N9 168°; C7-C8-N9-H24 -173°; hydrogen bond N9-H···O12 2.05 Å,4.98

### C=C(C)[C@@H]1CC[C@H](C(N)=O)C1=O

conformer,shape,energy above the lowest (kJ/mol)
1,C1-C2-C4-C5 -118°; C6-C7-C8-N9 -174°; C7-C8-N9-H24 18°; hydrogen bond N9-H···O12 2.19 Å,0.00
2,C1-C2-C4-C5 13°; C6-C7-C8-N9 -174°; C7-C8-N9-H24 172°; hydrogen bond N9-H···O12 2.17 Å,1.23
3,C1-C2-C4-C5 9°; C6-C7-C8-N9 -170°; C7-C8-N9-H24 20°; hydrogen bond N9-H···O12 2.07 Å,1.83
4,C1-C2-C4-C5 101°; C6-C7-C8-N9 -169°; C7-C8-N9-H24 174°; hydrogen bond N9-H···O12 2.07 Å,4.64

### CC(=O)OCC(=O)Nc1cccc(N(C)C)c1

conformer,shape,energy above the lowest (kJ/mol)
1,C1-C2-O4-C5 -179°; C2-O4-C5-C6 179°; O4-C5-C6-O7 180°; C5-C6-N8-C9 180°; C6-N8-C9-C10 -180°,0.00
2,C1-C2-O4-C5 176°; C2-O4-C5-C6 89°; O4-C5-C6-O7 111°; C5-C6-N8-C9 178°; C6-N8-C9-C10 179°; hydrogen bond N8-H···O3 2.02 Å,0.10
3,C1-C2-O4-C5 -175°; C2-O4-C5-C6 -89°; O4-C5-C6-O7 -113°; C5-C6-N8-C9 -177°; C6-N8-C9-C10 177°; hydrogen bond N8-H···O3 2.00 Å,0.20
4,C1-C2-O4-C5 -180°; C2-O4-C5-C6 -177°; O4-C5-C6-O7 -178°; C5-C6-N8-C9 178°; C6-N8-C9-C10 3°,4.45